## Bond dissociation enthalpy by substituent (computed, isolated molecules, 298.15 K, ±2 kJ/mol)

substituent,molecule,product,bond dissociation enthalpy (kJ/mol)
H,CC(=O)N(C)CC#N,[CH2]N(CC#N)C(C)=O + [H],392
benzyl,CN(CC#N)C(=O)CCc1ccccc1,[CH2]N(CC#N)C(=O)CCc1ccccc1 + [H],393
isopropyl,CC(C)CC(=O)N(C)CC#N,[CH2]N(CC#N)C(=O)CC(C)C + [H],395
methoxycarbonyl,COC(=O)CC(=O)N(C)CC#N,[CH2]N(CC#N)C(=O)CC(=O)OC + [H],395
acetamido,CC(=O)NCC(=O)N(C)CC#N,[CH2]N(CC#N)C(=O)CNC(C)=O + [H],395
hydroxy,CN(CC#N)C(=O)CO,[CH2]N(CC#N)C(=O)CO + [H],396
dimethylamino,CN(C)CC(=O)N(C)CC#N,[CH2]N(CC#N)C(=O)CN(C)C + [H],396
nitro,CN(CC#N)C(=O)C[N+](=O)[O-],[CH2]N(CC#N)C(=O)C[N+](=O)[O-] + [H],398